Calculated proton affinities of CC(C#N)C(F)(F)F (isolated molecules, 298.15 K, ±0.02 eV):

ion formed: atom, proton affinity (eV)
CC(C#[NH+])C(F)(F)F: N, 7.835